**Bonds broken and formed (computed, gas phase, 298.15 K, bond dissociation enthalpies in kJ/mol, machine-learned potential, ±2 kJ/mol)**

C=CCC(Br)CO + N -> C=CN + CC(Br)CO; broken C-C in C=CCC(Br)CO 410, N-H in N 449; formed C-N in C=CN 427, C-H in CC(Br)CO 417; ΔH 859 - 844 = 15 kJ/mol

O=c1cc(Br)[nH]c(=O)[nH]1 + [H][H] -> Br + O=c1cc[nH]c(=O)[nH]1; broken Br-C in O=c1cc(Br)[nH]c(=O)[nH]1 336, H-H in [H][H] 435; formed Br-H in Br 365, C-H in O=c1cc[nH]c(=O)[nH]1 475; ΔH 771 - 840 = -69 kJ/mol

C=CC(OC=COC(C)=O)c1ccc(N)cc1 + F -> CC(=O)F + C=CC(OC=CO)c1ccc(N)cc1; broken C-O in C=CC(OC=COC(C)=O)c1ccc(N)cc1 281, F-H in F 570; formed C-F in CC(=O)F 509, O-H in C=CC(OC=CO)c1ccc(N)cc1 327; ΔH 851 - 836 = 15 kJ/mol